Computed proton affinities of CC(C)COCCO (isolated molecules, 298.15 K, ±0.02 eV)

ion formed      atom  proton affinity (eV)
CC(C)C[OH+]CCO  O     8.815